Geometry (computed, isolated molecules, Å, at the energy minimum):

29
C13H13NO2
H -1.615 2.198 1.745
H -0.639 2.838 -0.776
H 1.497 -0.658 0.265
H 1.713 3.695 3.467
C 1.279 -3.535 -3.303
H -1.330 -3.258 -2.848
H 3.122 3.119 2.578
C 0.599 2.251 0.811
C 0.878 -1.221 -0.422
H -2.377 -1.870 -1.075
C -1.303 -1.898 -1.184
N 1.770 -4.182 -4.129
H -0.437 -0.119 1.548
H 2.209 2.007 3.598
H 2.549 -2.048 -1.494
C -1.144 -0.267 0.722
C -1.492 1.112 0.146
C -0.280 1.919 -0.313
C -0.719 -2.681 -2.170
C 1.473 -1.998 -1.406
C -0.510 -1.159 -0.308
O -2.244 1.830 1.114
C 2.123 2.851 2.916
O -2.331 -0.873 1.190
C 1.273 2.516 1.776
H -2.838 -0.167 1.607
H -2.165 0.961 -0.700
H 0.269 1.362 -1.071
C 0.672 -2.728 -2.284
SMILES: CC#CC[C@H](O)[C@@H](O)c1ccc(C#N)cc1

22
C6H12O4
H -2.385 -1.435 -1.916
C 0.684 -0.343 0.818
H 2.381 0.728 1.462
H -1.128 0.474 0.036
H 2.263 0.618 -0.289
C -1.270 -1.624 -0.109
O 0.139 -0.196 2.116
H 0.252 0.706 -1.650
O -1.462 -2.133 0.979
H 1.224 -1.294 0.737
C -1.836 -2.201 -1.370
C 1.087 2.170 0.586
H 1.863 2.916 0.765
H 0.320 2.267 1.355
H -2.477 -3.042 -1.125
C 1.688 0.782 0.622
H 0.084 3.231 -0.733
H -1.020 -2.513 -2.019
C -0.447 -0.348 -0.220
H -0.497 -0.915 2.215
O 0.520 2.378 -0.716
O 0.016 -0.224 -1.544
SMILES: CC(=O)[C@H](O)[C@H](O)CCO